## Calculated effects of one substituent (isolated molecules, 298.15 K, ±0.02 eV)

### Bond dissociation enthalpy

| substituent | molecule | product | bond dissociation enthalpy (eV) |
| --- | --- | --- | --- |
| cyclopropyl | CP(C)(=O)c1ccc(C2CC2)o1 | CP(C)(=O)c1[c]cc(C2CC2)o1 + [H] | 5.242 |
| hydroxy | CP(C)(=O)c1ccc(O)o1 | CP(C)(=O)c1[c]cc(O)o1 + [H] | 5.242 |
| ethyl | CCc1ccc(P(C)(C)=O)o1 | CCc1c[c]c(P(C)(C)=O)o1 + [H] | 5.242 |
| vinyl | C=Cc1ccc(P(C)(C)=O)o1 | C=Cc1c[c]c(P(C)(C)=O)o1 + [H] | 5.255 |
| H | 2-dimethylphosphorylfuran (CP(C)(=O)c1ccco1) | CP(C)(=O)c1[c]cco1 + [H] | 5.257 |
| fluoro | CP(C)(=O)c1ccc(F)o1 | CP(C)(=O)c1[c]cc(F)o1 + [H] | 5.258 |
| methoxycarbonyl | COC(=O)c1ccc(P(C)(C)=O)o1 | COC(=O)c1c[c]c(P(C)(C)=O)o1 + [H] | 5.264 |

### Deprotonation enthalpy

| substituent | molecule | product | deprotonation enthalpy (eV) |
| --- | --- | --- | --- |
| nitro | O=[N+]([O-])CCOO | O=[N+]([O-])[CH-]COO | 14.798 |
| formyl | O=CCCOO | O=C[CH-]COO | 15.022 |
| acetyl | CC(=O)CCOO | CC(=O)[CH-]COO | 15.173 |
| carboxy | O=C(O)CCOO | O=C(O)[CH-]COO | 15.299 |
| methylsulfonyl | CS(=O)(=O)CCOO | CS(=O)(=O)[CH-]COO | 15.368 |
| methoxycarbonyl | COC(=O)CCOO | COC(=O)[CH-]COO | 15.442 |
| methylsulfinyl | CS(=O)CCOO | CS(=O)[CH-]COO | 15.614 |
| cyano | N#CCCOO | N#C[CH-]COO | 15.637 |

### Hydrogenation of the C=C bond with [H][H]

| substituent | molecule | product | reaction enthalpy (eV) |
| --- | --- | --- | --- |
| carboxymethyl | O=C(O)CN1C=CNC=C1 | O=C(O)CN1C=CNCC1 | -1.187 |
| 4-aminophenyl | Nc1ccc(N2C=CNC=C2)cc1 | Nc1ccc(N2C=CNCC2)cc1 | -1.162 |
| cyanomethyl | N#CCN1C=CNC=C1 | N#CCN1C=CNCC1 | -1.160 |
| methoxymethyl | COCN1C=CNC=C1 | COCN1C=CNCC1 | -1.156 |
| oxiranyl | C1=CN(C2CO2)C=CN1 | C1=CN(C2CO2)CCN1 | -1.152 |
| 4-chlorophenyl | Clc1ccc(N2C=CNC=C2)cc1 | Clc1ccc(N2C=CNCC2)cc1 | -1.140 |
| phenyl | C1=CN(c2ccccc2)C=CN1 | C1=CN(c2ccccc2)CCN1 | -1.138 |
| dihydroxyboryl | OB(O)N1C=CNC=C1 | OB(O)N1C=CNCC1 | -1.129 |
| trimethylsilyl | C[Si](C)(C)N1C=CNC=C1 | C[Si](C)(C)N1C=CNCC1 | -1.110 |
| isopropyl | CC(C)N1C=CNC=C1 | CC(C)N1C=CNCC1 | -1.091 |
| methylthio | CSN1C=CNC=C1 | CSN1C=CNCC1 | -1.063 |
| hydroxy | ON1C=CNC=C1 | ON1C=CNCC1 | -1.051 |